Enthalpies of isomers (calculated, isolated molecules, 298.15 K):

C3H5BN2O2S (±0.4 kcal/mol):

{"isomer": "C#CNC(=S)NB(O)O", "enthalpy_above_the_lowest_of_these_kcal_per_mol": 16.0}
{"isomer": "Nc1cnsc1B(O)O", "enthalpy_above_the_lowest_of_these_kcal_per_mol": 3.4}
{"isomer": "OB(O)Cc1ncns1", "enthalpy_above_the_lowest_of_these_kcal_per_mol": 0.0}

C10H13F2N5 (±0.7 kcal/mol):

{"isomer": "CCn1nc(CCc2cn(CF)nn2)cc1F", "enthalpy_above_the_lowest_of_these_kcal_per_mol": 35.2}
{"isomer": "FC(F)[C@H](CCCc1ncn[nH]1)c1cc[nH]n1", "enthalpy_above_the_lowest_of_these_kcal_per_mol": 0.0}

C12H18N4S2 (±0.3 kcal/mol):

{"isomer": "c1nncc(CS[C@H]2NCS[C@@H]3CCCC[C@H]32)n1", "enthalpy_above_the_lowest_of_these_kcal_per_mol": 4.1}
{"isomer": "c1nncc(CS[C@H]2NCS[C@@H]3CCCC[C@@H]32)n1", "enthalpy_above_the_lowest_of_these_kcal_per_mol": 2.7}
{"isomer": "c1nncc(CS[C@H]2NCS[C@H]3CCCC[C@@H]32)n1", "enthalpy_above_the_lowest_of_these_kcal_per_mol": 0.5}
{"isomer": "c1nncc(CS[C@H]2NCS[C@H]3CCCC[C@H]32)n1", "enthalpy_above_the_lowest_of_these_kcal_per_mol": 0.0}

C16H28O (±0.3 kcal/mol):

{"isomer": "OCC[C@H]1C[C@H]2CCCC[C@H]2[C@@H]2CCC[C@@H]2C1", "enthalpy_above_the_lowest_of_these_kcal_per_mol": 4.9}
{"isomer": "OCC[C@H]1C[C@H]2CCC[C@@H]2[C@@H]2CCCC[C@@H]2C1", "enthalpy_above_the_lowest_of_these_kcal_per_mol": 4.0}
{"isomer": "OCC[C@H]1C[C@@H]2CCCC[C@@H]2[C@H]2CCC[C@@H]2C1", "enthalpy_above_the_lowest_of_these_kcal_per_mol": 2.1}
{"isomer": "OCC[C@H]1C[C@H]2CCCC[C@@H]2[C@H]2CCC[C@@H]2C1", "enthalpy_above_the_lowest_of_these_kcal_per_mol": 0.0}

C12H15FO3S (±0.3 kcal/mol):

{"isomer": "C[C@H](C[S@](C)=O)OC(=O)Cc1ccc(F)cc1", "enthalpy_above_the_lowest_of_these_kcal_per_mol": 0.4}
{"isomer": "C[C@H](C[S@@](C)=O)OC(=O)Cc1ccc(F)cc1", "enthalpy_above_the_lowest_of_these_kcal_per_mol": 0.0}

C14H15NO2 (±0.3 kcal/mol):

{"isomer": "CC#C[C@H]1CC[C@H](c2ccc([N+](=O)[O-])cc2)C1", "enthalpy_above_the_lowest_of_these_kcal_per_mol": 0.7}
{"isomer": "CC#C[C@H]1CC[C@@H](c2ccc([N+](=O)[O-])cc2)C1", "enthalpy_above_the_lowest_of_these_kcal_per_mol": 0.0}